**Calculated reaction enthalpies from bond strengths (gas phase, 298.15 K, bond dissociation enthalpies in kcal/mol, machine-learned potential, ±0.7 kcal/mol)**

c1ccc(Cc2cccc3cc[nH]c23)cc1 + chlorine, ClCl -> chloromethylbenzene, ClCc1ccccc1 + Clc1cccc2cc[nH]c12
Broken: C-C in c1ccc(Cc2cccc3cc[nH]c23)cc1 93.7, Cl-Cl in chlorine, ClCl 57.8
Formed: C-Cl in chloromethylbenzene, ClCc1ccccc1 71.6, C-Cl in Clc1cccc2cc[nH]c12 98.8
ΔH = 151.5 - 170.4 = -18.9 kcal/mol